Enthalpies of homolysis (calculated, isolated molecules, 298.15 K, some bonds left out, from a machine-learned potential, ±1.9 kJ/mol)

**O=Cc1cnc(S)cn1**

| bond | radicals formed | enthalpy of homolysis (kJ/mol) |
| --- | --- | --- |
| C-S | O=Cc1cn[c]cn1 + [SH] | 358.4 |
| S-H | O=Cc1cnc([S])cn1 + [H] | 364.0 |
| C-H | O=[C]c1cnc(S)cn1 + [H] | 389.4 |
| C-C | [CH]=O + Sc1cn[c]cn1 | 395.6 |
| C-H | O=Cc1cnc(S)[c]n1 + [H] | 451.2 |
| C-H | O=Cc1[c]nc(S)cn1 + [H] | 458.9 |

**CN(C)C(=O)CCCO**

| bond | radicals formed | enthalpy of homolysis (kJ/mol) |
| --- | --- | --- |
| C-C | CN(C)[C]=O + [CH2]CCO | 366.3 |
| C-C | [CH2]CC(=O)N(C)C + [CH2]O | 372.5 |
| C-C | [CH2]C(=O)N(C)C + [CH2]CO | 373.0 |
| C-N | C[N]C + O=[C]CCCO | 384.3 |
| C-H | CN(C)C(=O)CC[CH]O + [H] | 385.2 |
| C-H | [CH2]N(C)C(=O)CCCO + [H] | 387.6 |
| C-O | [CH2]CCC(=O)N(C)C + [OH] | 404.1 |
| C-H | CN(C)C(=O)[CH]CCO + [H] | 408.8 |
| C-H | CN(C)C(=O)C[CH]CO + [H] | 415.2 |
| O-H | CN(C)C(=O)CCC[O] + [H] | 441.0 |

**C=CC(=O)C[SiH3]**

| bond | radicals formed | enthalpy of homolysis (kJ/mol) |
| --- | --- | --- |
| C-Si | [CH2]C(=O)C=C + [SiH3] | 343.7 |
| C-C | C=C[C]=O + [CH2][SiH3] | 345.0 |
| Si-H | C=CC(=O)C[SiH2] + [H] | 385.7 |
| C-H | C=CC(=O)[CH][SiH3] + [H] | 393.2 |
| C-C | [CH]=C + O=[C]C[SiH3] | 396.6 |
| C-H | C=[C]C(=O)C[SiH3] + [H] | 453.3 |
| C-H | [CH]=CC(=O)C[SiH3] + [H] | 461.0 |

**NCc1cnc(N)o1**

| bond | radicals formed | enthalpy of homolysis (kJ/mol) |
| --- | --- | --- |
| C-N | [NH2] + [CH2]c1cnc(N)o1 | 291.0 |
| C-H | N[CH]c1cnc(N)o1 + [H] | 335.2 |
| N-H | [NH]c1ncc(CN)o1 + [H] | 365.0 |
| N-H | [NH]Cc1cnc(N)o1 + [H] | 424.5 |
| C-C | [CH2]N + Nc1nc[c]o1 | 446.4 |
| C-N | NCc1cn[c]o1 + [NH2] | 479.9 |
| C-H | NCc1[c]nc(N)o1 + [H] | 497.2 |

**COC1(C)CC1**

| bond | radicals formed | enthalpy of homolysis (kJ/mol) |
| --- | --- | --- |
| C-O | [CH3] + CC1([O])CC1 | 295.9 |
| C-O | C[O] + C[C]1CC1 | 390.7 |
| C-C | CO[C]1CC1 + [CH3] | 396.6 |
| C-H | [CH2]OC1(C)CC1 + [H] | 401.3 |
| C-H | [CH2]C1(OC)CC1 + [H] | 415.3 |
| C-H | COC1(C)[CH]C1 + [H] | 455.9 |

**CCCC=CCCO**

| bond | radicals formed | enthalpy of homolysis (kJ/mol) |
| --- | --- | --- |
| C-C | [CH2]C=CCCC + [CH2]O | 306.3 |
| C-C | [CH2]C + [CH2]C=CCCO | 312.4 |
| C-H | CC[CH]C=CCCO + [H] | 363.8 |
| C-H | CCCC=C[CH]CO + [H] | 366.7 |
| C-C | [CH3] + [CH2]CC=CCCO | 376.0 |
| C-H | CCCC=CC[CH]O + [H] | 396.6 |
| C-O | [CH2]CC=CCCC + [OH] | 400.4 |
| C-H | C[CH]CC=CCCO + [H] | 414.7 |
| C-H | [CH2]CCC=CCCO + [H] | 421.9 |
| C-C | [CH2]CC + [CH]=CCCO | 423.4 |
| C-C | [CH]=CCCC + [CH2]CO | 428.3 |
| O-H | CCCC=CCC[O] + [H] | 444.8 |
| C-H | CCC[C]=CCCO + [H] | 453.3 |
| C-H | CCCC=[C]CCO + [H] | 454.2 |

**CSc1coc(N)n1**

| bond | radicals formed | enthalpy of homolysis (kJ/mol) |
| --- | --- | --- |
| C-S | [CH3] + Nc1nc([S])co1 | 270.0 |
| N-H | CSc1coc([NH])n1 + [H] | 361.1 |
| C-S | C[S] + Nc1n[c]co1 | 387.6 |
| C-H | [CH2]Sc1coc(N)n1 + [H] | 398.6 |
| C-N | CSc1co[c]n1 + [NH2] | 481.0 |
| C-H | CSc1[c]oc(N)n1 + [H] | 490.5 |

**C#CC(O)C(=O)OCF**

| bond | radicals formed | enthalpy of homolysis (kJ/mol) |
| --- | --- | --- |
| C-C | C#C[CH]O + O=[C]OCF | 313.3 |
| C-H | C#C[C](O)C(=O)OCF + [H] | 324.2 |
| C-O | C#C[CH]C(=O)OCF + [OH] | 324.8 |
| C-O | C#CC(O)[C]=O + [O]CF | 397.5 |
| C-H | C#CC(O)C(=O)O[CH]F + [H] | 426.8 |
| C-C | [C]#C + O=C([CH]O)OCF | 436.2 |
| O-H | C#CC([O])C(=O)OCF + [H] | 465.1 |
| C-F | C#CC(O)C(=O)O[CH2] + [F] | 479.9 |
| C-H | [C]#CC(O)C(=O)OCF + [H] | 558.3 |